Binding of pairs of molecules (calculated, isolated molecules, best geometry found, against the relaxed molecules far apart, machine-learned potential, ±0.1 kcal/mol)

| pair | interaction energy (kcal/mol) |
| --- | --- |
| CO (methanol) with CP (methylphosphine) | -3.7 |
| O/N=C(/Cl)CS with CN (methylamine) | -12.1 |
| CCO (ethanol) with C=O (formaldehyde) | -5.4 |
| CSSCBr with CSC (dimethyl sulfide) | -5.0 |
| C=C(C)C[SiH3] with Nc1ccccc1 (aniline) | -4.8 |
| C#C (acetylene) with c1cnc[nH]1 | -4.4 |

13
CO and CP, interaction energy -3.7 kcal/mol
C 0.048 2.057 -2.054
O 0.846 0.907 -1.856
H 0.500 2.627 -2.861
H -0.974 1.801 -2.343
H 0.013 2.688 -1.164
H 0.455 0.405 -1.134
C 0.474 -1.880 1.821
P -0.616 -0.728 0.882
H 1.350 -1.332 2.161
H -0.019 -2.333 2.676
H 0.812 -2.663 1.146
H -1.750 -1.557 0.761
H -1.139 0.007 1.966

17
O/N=C(/Cl)CS and CN, interaction energy -12.1 kcal/mol
O 0.700 0.533 0.310
N 0.614 -0.614 -0.472
C 1.248 -0.468 -1.567
Cl 1.183 -1.795 -2.668
C 1.998 0.747 -1.994
S 0.890 2.006 -2.695
H 0.184 0.251 1.108
H 2.523 1.165 -1.140
H 2.707 0.498 -2.778
H 0.217 2.210 -1.557
C -2.236 -0.492 1.642
N -0.878 -0.639 2.176
H -2.198 -0.607 0.561
H -2.948 -1.213 2.046
H -2.596 0.511 1.861
H -0.535 -1.573 1.987
H -0.873 -0.519 3.179

13
CCO and C=O, interaction energy -5.4 kcal/mol
C -0.118 -1.314 -1.438
C -0.166 -1.502 0.065
O 0.265 -0.349 0.766
H -0.434 -2.223 -1.950
H 0.893 -1.068 -1.755
H -0.782 -0.505 -1.745
H 0.506 -2.303 0.368
H -1.175 -1.785 0.380
H -0.341 0.375 0.568
C 0.355 2.673 1.193
O -0.691 2.340 0.686
H 1.147 1.941 1.393
H 0.541 3.720 1.468